Geometry of OB(O)[C@H]1CCCC[C@H]2CCC[C@H]21, C10H19BO2 (calculated, isolated molecules, Å, at the energy minimum)

Rotational constants (GHz): 1.040, 0.737, 0.574

32
OB(O)[C@H]1CCCC[C@H]2CCC[C@H]21 C10H19BO2
H 3.245 -0.178 -0.795
C 0.546 0.580 2.915
H -1.338 1.336 0.735
H 0.533 -1.735 -0.386
H 1.399 0.719 3.579
C -0.460 -1.705 0.071
H -1.939 1.189 -1.437
C -1.530 -1.592 -1.016
H -2.469 -1.255 -0.565
O 2.428 0.059 -0.349
C 0.507 -0.792 2.252
C -1.156 -0.672 -2.173
O 1.947 0.660 -2.538
H 0.241 2.537 1.957
H -1.924 -0.749 -2.947
H 1.582 1.586 1.329
C -0.519 -0.614 1.130
C -0.987 0.802 -1.814
H 0.244 2.216 -0.830
H -0.363 0.731 3.504
H 1.484 -1.018 1.821
C 0.565 1.525 1.715
B 1.529 0.581 -1.233
H -1.727 -2.584 -1.428
C -0.354 0.865 0.661
H -0.795 1.357 -2.738
H 0.237 -1.600 2.933
H -0.230 -1.045 -2.623
H -0.578 -2.662 0.587
H -1.511 -0.683 1.590
C 0.111 1.124 -0.781
H 1.283 1.018 -3.125